Proton affinities (computed, gas phase, 298.15 K, machine-learned potential, ±0.6 kcal/mol):

CC(=O)c1ccc2cccc(C)c2c1

ion formed: atom; proton affinity (kcal/mol)
CC(=[OH+])c1ccc2cccc(C)c2c1: O; 210.5

CC(=O)c1ccc2cccc(C3CC3)c2c1

CC(=[OH+])c1ccc2cccc(C3CC3)c2c1: O; 211.3

CC(=O)c1ccc2cccc(CN)c2c1

CC(=O)c1ccc2cccc(C[NH3+])c2c1: N; 222.9
CC(=[OH+])c1ccc2cccc(CN)c2c1: O; 213.2